Relaxed molecules: calculated positions (pm); atoms in the order of the SMILES, hydrogens last

atom	x (pm)	y (pm)	z (pm)
C1	-34.8	-69.0	140.8
C2	-66.5	-176.0	67.2
O3	-24.0	-188.2	-62.3
C4	-102.5	-261.4	-147.8
C5	-38.1	-317.3	-257.8
C6	-111.7	-390.0	-350.2
C7	-248.8	-407.8	-333.1
C8	-311.9	-351.0	-223.2
C9	-239.5	-277.0	-130.1
C10	38.9	45.7	91.9
C11	72.1	150.5	168.8
C12	148.2	268.9	122.2
C13	90.7	410.6	149.2
C14	234.7	459.6	175.3
C15	273.8	312.7	202.0
H16	-65.5	-70.3	244.6
H17	-121.5	-260.6	106.4
H18	68.4	-303.0	-268.8
H19	-61.7	-433.3	-435.6
H20	-305.7	-464.8	-405.0
H21	-418.4	-363.3	-209.6
H22	-289.4	-230.3	-46.4
H23	68.4	44.7	-12.4
H24	42.3	150.5	273.4
H25	173.0	258.6	16.5
H26	33.0	457.5	69.8
H27	32.0	410.7	241.1
H28	250.5	532.0	254.8
H29	280.8	496.6	83.8
H30	262.2	287.6	307.5
H31	370.6	277.0	167.2

Bonds of each atom but hydrogen, with their lengths:
C1: C2 133.7, C10 144.8, H16 108.3
C2: C1 133.7, O3 136.8, H17 108.3
O3: C2 136.8, C4 137.2
C4: O3 137.2, C5 139.2, C9 139.0
C5: C4 139.2, C6 138.7, H18 108.0
C6: C5 138.7, C7 139.3, H19 108.0
C7: C6 139.3, C8 138.9, H20 108.0
C8: C7 138.9, C9 139.2, H21 108.1
C9: C4 139.0, C8 139.2, H22 108.1
C10: C1 144.8, C11 134.2, H23 108.4
C11: C10 134.2, C12 148.3, H24 108.8
C12: C11 148.3, C13 155.3, C15 155.1, H25 109.1
C13: C12 155.3, C14 154.3, H26 108.8, H27 109.0
C14: C13 154.3, C15 154.3, H28 108.7, H29 108.9
C15: C12 155.1, C14 154.3, H30 109.1, H31 108.9

Double bonds: C1=C2, C10=C11
Aromatic bonds: C4:C5, C4:C9, C5:C6, C6:C7, C7:C8, C8:C9

SMILES: C(=C/Oc1ccccc1)/C=C/C1CCC1


atom	x (pm)	y (pm)	z (pm)
O1	24.9	-26.3	223.6
B2	53.3	-33.1	90.3
O3	113.8	-144.6	42.7
C4	21.9	84.7	-11.5
C5	-59.0	39.9	-124.5
C6	-126.7	0.8	-216.3
Br7	-226.2	-57.2	-353.8
H8	-19.2	54.4	249.5
H9	128.7	-209.8	111.4
H10	117.0	123.2	-49.2
H11	-28.4	168.1	37.8

Bonds of each atom but hydrogen, with their lengths:
O1: B2 136.5, H8 95.5
B2: O1 136.5, O3 135.5, C4 158.8
O3: B2 135.5, H9 95.9
C4: B2 158.8, C5 146.0, H10 109.3, H11 109.2
C5: C4 146.0, C6 120.6
C6: C5 120.6, Br7 179.4
Br7: C6 179.4

Triple bond: C5#C6

SMILES: OB(O)CC#CBr


atom	x (pm)	y (pm)	z (pm)
O1	322.9	289.2	205.0
C2	244.7	215.8	148.1
C3	252.5	69.8	156.4
C4	168.3	-15.5	94.7
C5	55.9	18.5	9.5
C6	-20.3	-76.0	-47.2
C7	-135.5	-46.5	-137.2
C8	-259.6	-123.0	-98.7
O9	-265.0	-212.7	-18.9
O10	-366.7	-79.5	-167.8
H11	163.6	258.6	87.1
H12	333.3	31.7	217.4
H13	184.7	-121.8	108.9
H14	33.0	122.7	-9.0
H15	1.0	-180.4	-28.1
H16	-112.5	-75.8	-240.1
H17	-158.8	59.8	-140.1
H18	-441.3	-134.2	-139.8

Bonds of each atom but hydrogen, with their lengths:
O1: C2 121.4
C2: O1 121.4, C3 146.4, H11 110.1
C3: C2 146.4, C4 134.8, H12 108.2
C4: C3 134.8, C5 145.1, H13 108.5
C5: C4 145.1, C6 134.0, H14 108.3
C6: C5 134.0, C7 149.1, H15 108.2
C7: C6 149.1, C8 150.8, H16 109.4, H17 108.9
C8: C7 150.8, O9 120.2, O10 134.7
O9: C8 120.2
O10: C8 134.7, H18 96.7

Double bonds: O1=C2, C3=C4, C5=C6, C8=O9

SMILES: O=C/C=C\C=C\CC(=O)O